Reaction enthalpies from bond strengths (computed, gas phase, 298.15 K, bond dissociation enthalpies in kJ/mol, from a machine-learned potential, ±1.8 kJ/mol):

C=C=CCS + F -> FCS + C=C=C; broken C-C in C=C=CCS 307, F-H in F 570; formed C-F in FCS 442, C-H in C=C=C 379; ΔH 877 - 821 = 56 kJ/mol

CN=NCCCl + ClCl -> CN=NCC(Cl)Cl + Cl; broken C-H in CN=NCCCl 410, Cl-Cl in ClCl 242; formed C-Cl in CN=NCC(Cl)Cl 332, H-Cl in Cl 431; ΔH 652 - 763 = -111 kJ/mol